Tautomeric equilibria (computed, isolated molecules, 298.15 K, from a machine-learned potential, ±1.4 kJ/mol):

| tautomer A | tautomer B | ΔH (A to B) (kJ/mol) | ΔG (A to B) (kJ/mol) |
| --- | --- | --- | --- |
| NC(=O)CCCS | N=C(O)CCCS | 47 | 47 |
| NC(=O)CCCS | NC(O)=CCCS | 87 | 90 |